**Geometry, calculated (isolated molecules, Å, at the energy minimum)**

55
C18H34N2S
N 1.390 -0.154 4.047
H -0.435 3.416 -1.128
H -1.087 -3.536 1.150
H 1.737 -2.957 0.161
H 0.316 -4.478 1.606
C 0.043 -1.797 -0.580
C -0.013 -1.058 2.289
H 2.039 1.854 3.710
H 0.592 1.595 1.878
H -1.015 -1.806 -0.327
C 1.995 -0.342 -0.960
H 1.012 0.963 -3.595
H 1.950 -1.079 1.453
C -2.964 -0.376 -0.560
N -0.966 0.716 -1.730
H 0.529 -3.882 -0.692
H -3.645 -1.175 -0.824
C 1.060 -0.449 1.348
C -0.009 -3.471 1.331
H -1.211 2.464 -4.642
H 3.134 0.582 3.167
H 2.655 -1.180 -0.732
H 2.185 1.410 1.181
C -1.056 3.215 -2.000
H 1.447 0.073 5.029
H -0.510 -0.926 4.385
H -1.390 0.730 -4.366
H 1.273 -2.656 2.865
C -0.709 1.871 -2.649
H -0.392 -2.890 3.345
H 0.361 1.642 -0.420
S -3.648 1.298 -0.685
C 0.694 -0.466 -0.161
H -1.010 -0.926 1.855
H -2.733 0.104 -2.639
H 0.929 2.724 -3.733
H -2.098 3.246 -1.690
C 2.081 0.862 3.247
H 1.428 1.990 -2.217
C 0.241 -2.551 2.521
C -2.310 0.326 -1.674
H -2.409 -0.554 0.347
C 0.659 -3.065 0.020
H 0.083 -1.840 -1.670
H -0.542 0.627 3.560
H -0.965 0.849 0.362
C 1.465 0.942 1.852
C -0.243 0.738 -0.453
H -0.885 4.015 -2.721
C -1.540 1.715 -3.923
H -2.602 1.873 -3.745
H 2.536 0.576 -0.731
C 0.003 -0.325 3.635
H 1.794 -0.359 -2.029
C 0.757 1.880 -3.065
SMILES: CC(C)(C)N(C[C@]1(C)CCCC[C@H]2CNCC[C@@H]21)[C@H]1CS1

55
C18H34N2S
C -1.644 -1.708 3.380
H -0.290 -1.342 -2.381
H 1.661 2.445 -1.277
H -2.269 0.142 -2.081
C -0.561 -0.285 0.924
H 3.585 1.325 -2.084
H -1.471 -1.680 -1.129
N 0.259 -0.904 1.963
C 1.294 1.372 2.409
H -0.220 3.077 -3.973
C 0.044 -0.224 -0.526
C -0.644 2.789 -3.010
H -0.832 0.723 1.251
H 1.789 2.831 -2.969
H -2.416 -1.406 2.673
C 0.650 -2.609 3.708
C -0.417 -1.466 -1.306
H 0.156 -2.342 -1.002
H -0.377 1.879 -0.446
H 0.273 -3.558 4.086
H -1.296 -2.892 0.889
N -2.083 2.658 -3.156
H 1.733 -1.014 -2.477
H -2.015 -2.573 3.929
H -0.999 -4.053 2.174
C -2.681 2.224 -1.902
H 1.707 -0.492 3.401
C -0.587 -3.186 1.659
H -3.753 2.094 -2.051
H 2.795 0.773 -3.541
C 2.640 0.940 -2.472
H -0.463 3.625 -2.324
C 2.316 -0.393 -1.799
C -0.539 1.069 -1.172
C 1.574 2.011 -2.278
H 2.290 1.722 2.645
H 1.839 -1.106 0.170
H -2.551 3.033 -1.178
C 1.585 -0.254 -0.461
C 0.975 -0.016 2.771
H 3.249 -0.935 -1.636
H 0.758 -1.938 4.559
C 0.120 1.566 -2.474
H -2.287 1.974 -3.876
C -2.058 0.943 -1.367
C -0.336 -2.072 2.671
H -1.488 -0.892 4.083
H 0.890 1.775 1.492
H 0.071 0.777 -3.236
S 0.128 1.368 3.802
H -2.541 0.668 -0.427
H 1.967 0.625 0.061
H 0.345 -3.479 1.176
H 1.629 -2.785 3.261
H -1.503 -0.825 0.872
SMILES: CC(C)(C)N(C[C@]1(C)CCCC[C@@H]2CNCC[C@H]21)[C@H]1CS1